# Computed bond strengths (isolated molecules, 298.15 K, from a machine-learned potential, ±0.02 eV)

## CS(=O)CC(=O)C=[N+]=[N-]

bond: radicals formed | bond dissociation enthalpy (eV)
C-S: C[S]=O + [CH2]C(=O)C=[N+]=[N-] | 2.144
C-S: methyl radical ([CH3]) + [N-]=[N+]=CC(=O)C[S]=O | 2.415
C-C: [CH2]S(C)=O + [N-]=[N+]=C[C]=O | 3.641
C-C: CS(=O)C[C]=O + [CH]=[N+]=[N-] | 3.973
C-H: CS(=O)[CH]C(=O)C=[N+]=[N-] + hydrogen atom ([H]) | 4.153
C-H: [CH2]S(=O)CC(=O)C=[N+]=[N-] + hydrogen atom ([H]) | 4.410
C-H: CS(=O)CC(=O)[C]=[N+]=[N-] + hydrogen atom ([H]) | 4.612

## CC(=O)c1ccccc1F

C-C: methyl radical ([CH3]) + O=[C]c1ccccc1F | 3.712
C-H: [CH2]C(=O)c1ccccc1F + hydrogen atom ([H]) | 4.173
C-C: acetyl radical (C[C]=O) + Fc1[c]cccc1 | 4.263
C-H: CC(=O)c1cc[c]cc1F + hydrogen atom ([H]) | 4.908
C-H: CC(=O)c1c[c]ccc1F + hydrogen atom ([H]) | 4.930
C-H: CC(=O)c1[c]cccc1F + hydrogen atom ([H]) | 4.973
C-H: CC(=O)c1ccc[c]c1F + hydrogen atom ([H]) | 4.999
C-F: CC(=O)c1[c]cccc1 + fluorine atom ([F]) | 5.368

## CC(F)C(F)(F)F

C-C: methyl radical ([CH3]) + F[CH]C(F)(F)F | 4.150
C-C: C[CH]F + F[C](F)F | 4.231
C-H: C[C](F)C(F)(F)F + hydrogen atom ([H]) | 4.351
C-H: [CH2]C(F)C(F)(F)F + hydrogen atom ([H]) | 4.516
C-F: C[CH]C(F)(F)F + fluorine atom ([F]) | 4.841
C-F: CC(F)[C](F)F + fluorine atom ([F]) | 5.499

## C[Si](C)(C)c1ncc[nH]1

C-Si: methyl radical ([CH3]) + C[Si](C)c1ncc[nH]1 | 3.990
N-H: C[Si](C)(C)C1=NC=C[N]1 + hydrogen atom ([H]) | 4.215
C-H: [CH2][Si](C)(C)c1ncc[nH]1 + hydrogen atom ([H]) | 4.379
C-Si: C[Si](C)C + [c]1ncc[nH]1 | 4.766
C-H: C[Si](C)(C)c1n[c]c[nH]1 + hydrogen atom ([H]) | 5.071
C-H: C[Si](C)(C)c1nc[c][nH]1 + hydrogen atom ([H]) | 5.201

## CC(C)(C)CSCc1ccc([N+](=O)[O-])cc1

C-S: CC(C)(C)C[S] + [CH2]c1ccc([N+](=O)[O-])cc1 | 2.635
C-N: CC(C)(C)CSCc1cc[c]cc1 + O=[N+][O-] | 3.207
C-S: [CH2]C(C)(C)C + O=[N+]([O-])c1ccc(C[S])cc1 | 3.303
C-C: tert-butyl radical (C[C](C)C) + [CH2]SCc1ccc([N+](=O)[O-])cc1 | 3.489
C-H: CC(C)(C)CS[CH]c1ccc([N+](=O)[O-])cc1 + hydrogen atom ([H]) | 3.537
C-C: methyl radical ([CH3]) + C[C](C)CSCc1ccc([N+](=O)[O-])cc1 | 3.707
C-H: CC(C)(C)[CH]SCc1ccc([N+](=O)[O-])cc1 + hydrogen atom ([H]) | 4.057
C-C: [CH2]SCC(C)(C)C + O=[N+]([O-])c1cc[c]cc1 | 4.202
C-H: [CH2]C(C)(C)CSCc1ccc([N+](=O)[O-])cc1 + hydrogen atom ([H]) | 4.436
C-H: CC(C)(C)CSCc1[c]cc([N+](=O)[O-])cc1 + hydrogen atom ([H]) | 4.915
C-H: CC(C)(C)CSCc1c[c]c([N+](=O)[O-])cc1 + hydrogen atom ([H]) | 5.004

## COc1nccc(SC)n1

C-S: COc1nccc([S])n1 + methyl radical ([CH3]) | 3.346
C-O: methyl radical ([CH3]) + CSc1ccnc([O])n1 | 3.424
C-S: COc1n[c]ccn1 + C[S] | 3.705
C-H: [CH2]Sc1ccnc(OC)n1 + hydrogen atom ([H]) | 4.128
C-H: [CH2]Oc1nccc(SC)n1 + hydrogen atom ([H]) | 4.286
C-H: COc1n[c]cc(SC)n1 + hydrogen atom ([H]) | 4.663
C-O: methoxy radical (C[O]) + CSc1ccn[c]n1 | 4.671
C-H: COc1nc[c]c(SC)n1 + hydrogen atom ([H]) | 5.039

## OCCC=CC(O)C1CCC1

C-C: [CH2]O + [CH2]C=CC(O)C1CCC1 | 3.132
C-C: O[CH]C=CCCO + [CH]1CCC1 | 3.157
C-H: OCCC=C[C](O)C1CCC1 + hydrogen atom ([H]) | 3.372
C-O: OCCC=C[CH]C1CCC1 + hydroxyl radical ([OH]) | 3.495
C-H: OC[CH]C=CC(O)C1CCC1 + hydrogen atom ([H]) | 3.783
C-O: hydroxyl radical ([OH]) + [CH2]CC=CC(O)C1CCC1 | 4.108
C-H: O[CH]CC=CC(O)C1CCC1 + hydrogen atom ([H]) | 4.117
C-C: [CH]=CCCO + O[CH]C1CCC1 | 4.189
C-H: OCCC=CC(O)[C]1CCC1 + hydrogen atom ([H]) | 4.279
C-H: OCCC=CC(O)C1[CH]CC1 + hydrogen atom ([H]) | 4.317
C-H: OCCC=CC(O)C1C[CH]C1 + hydrogen atom ([H]) | 4.318
C-C: [CH2]CO + [CH]=CC(O)C1CCC1 | 4.422
O-H: [O]C(C=CCCO)C1CCC1 + hydrogen atom ([H]) | 4.588
C-H: OCC[C]=CC(O)C1CCC1 + hydrogen atom ([H]) | 4.599
O-H: [O]CCC=CC(O)C1CCC1 + hydrogen atom ([H]) | 4.602
C-H: OCCC=[C]C(O)C1CCC1 + hydrogen atom ([H]) | 4.660

## C=CC(OCC=COC)c1ccccc1

C-O: C=CC(OCC=C[O])c1ccccc1 + methyl radical ([CH3]) | 2.714
C-O: C=C[CH]c1ccccc1 + COC=CC[O] | 2.858
C-O: C=CC([O])c1ccccc1 + [CH2]C=COC | 3.176
C-H: C=C[C](OCC=COC)c1ccccc1 + hydrogen atom ([H]) | 3.368
C-H: C=CC(O[CH]C=COC)c1ccccc1 + hydrogen atom ([H]) | 3.638
C-C: C=C[CH]OCC=COC + phenyl radical ([c]1ccccc1) | 3.688
C-C: vinyl radical ([CH]=C) + COC=CCO[CH]c1ccccc1 | 3.707
C-H: [CH2]OC=CCOC(C=C)c1ccccc1 + hydrogen atom ([H]) | 4.277
C-C: [CH2]OC(C=C)c1ccccc1 + [CH]=COC | 4.336
C-O: [CH]=CCOC(C=C)c1ccccc1 + methoxy radical (C[O]) | 4.432
C-H: C=CC(OCC=[C]OC)c1ccccc1 + hydrogen atom ([H]) | 4.763
C-H: C=[C]C(OCC=COC)c1ccccc1 + hydrogen atom ([H]) | 4.769
C-H: C=CC(OC[C]=COC)c1ccccc1 + hydrogen atom ([H]) | 4.810
C-H: [CH]=CC(OCC=COC)c1ccccc1 + hydrogen atom ([H]) | 4.840
C-H: C=CC(OCC=COC)c1c[c]ccc1 + hydrogen atom ([H]) | 4.881
C-H: C=CC(OCC=COC)c1[c]cccc1 + hydrogen atom ([H]) | 4.891
C-H: C=CC(OCC=COC)c1cc[c]cc1 + hydrogen atom ([H]) | 4.892